## Bond lengths and angles (computed, isolated molecules, atoms numbered as in the SMILES, hydrogens last)

### C=C(/C=C/OC)COC

bond   length (Å)
C1=C2  1.342
C2-C3  1.459
C3=C4  1.343
C4-O5  1.350
O5-C6  1.415
C2-C7  1.509
C7-O8  1.415
O8-C9  1.411

angle     value (degrees)
C1-C2-C3  121.0
C1-C2-C7  119.4
C3-C2-C7  119.6
C2-C3-C4  123.3
C3-C4-O5  126.9
C4-O5-C6  116.2
C2-C7-O8  114.4
C7-O8-C9  112.3

### C=C(/C=C\OC)COC

bond   length (Å)
C1=C2  1.341
C2-C3  1.460
C3=C4  1.340
C4-O5  1.359
O5-C6  1.417
C2-C7  1.502
C7-O8  1.407
O8-C9  1.407

angle     value (degrees)
C1-C2-C3  119.9
C1-C2-C7  121.3
C3-C2-C7  118.8
C2-C3-C4  129.2
C3-C4-O5  124.2
C4-O5-C6  113.8
C2-C7-O8  110.3
C7-O8-C9  110.9

### C=C(/C=C/OC)Cc1ccccc1

bond     length (Å)
C1=C2    1.342
C2-C3    1.460
C3=C4    1.342
C4-O5    1.351
O5-C6    1.415
C2-C7    1.507
C7-C8    1.514
C8:C9    1.393
C9:C10   1.391
C10:C11  1.390
C11:C12  1.391
C12:C13  1.390
C13:C8   1.394

angle        value (degrees)
C1-C2-C3     120.3
C1-C2-C7     120.3
C3-C2-C7     119.4
C2-C3-C4     123.3
C3-C4-O5     127.2
C4-O5-C6     116.1
C2-C7-C8     114.4
C7-C8-C9     120.4
C7-C8-C13    120.9
C9-C8-C13    118.7
C8-C9-C10    120.9
C9-C10-C11   120.0
C10-C11-C12  119.5
C11-C12-C13  120.3

### C=C(/C=C\OC)OC(F)(F)F

bond    length (Å)
C1=C2   1.335
C2-C3   1.454
C3=C4   1.339
C4-O5   1.350
O5-C6   1.422
C2-O7   1.402
O7-C8   1.343
C8-F9   1.334
C8-F10  1.322
C8-F11  1.333

angle       value (degrees)
C1-C2-C3    128.0
C1-C2-O7    124.6
C3-C2-O7    107.4
C2-C3-C4    127.6
C3-C4-O5    123.8
C4-O5-C6    114.0
C2-O7-C8    120.9
O7-C8-F9    113.0
O7-C8-F10   107.2
O7-C8-F11   113.0
F9-C8-F10   108.0
F9-C8-F11   107.3
F10-C8-F11  108.1

### C=C(/C=C/Oc1ccccc1)C(=O)O

bond     length (Å)
C1=C2    1.345
C2-C3    1.457
C3=C4    1.337
C4-O5    1.364
O5-C6    1.375
C6:C7    1.390
C7:C8    1.393
C8:C9    1.388
C9:C10   1.393
C10:C11  1.387
C2-C12   1.489
C12=O13  1.207
C12-O14  1.349
C11:C6   1.391

angle       value (degrees)
C1-C2-C3    120.8
C1-C2-C12   119.0
C3-C2-C12   120.2
C2-C3-C4    127.0
C3-C4-O5    119.1
C4-O5-C6    117.3
O5-C6-C7    122.9
O5-C6-C11   116.2
C7-C6-C11   120.9
C6-C7-C8    119.0
C7-C8-C9    120.7
C8-C9-C10   119.5
C9-C10-C11  120.4
C10-C11-C6  119.4